# Geometry and vibrations, calculated (gas phase, Å, at the energy minimum)

## C1CC[C@H]2CCCSCC[C@@]23CCC[C@H]3OC1, C15H26OS

Vibrational wavenumbers, cm⁻¹: 47, 67, 106, 125, 167, 190, 200, 219, 228, 245, 263, 278, 298, 308, 344, 362, 390, 440, 451, 470, 490, 518, 532, 558, 580, 612, 643, 690, 712, 744, 790, 816, 832, 860, 870, 881, 890, 913, 926, 945, 950, 960, 977, 997, 1008, 1033, 1039, 1065, 1071, 1079, 1089, 1108, 1114, 1126, 1132, 1168, 1177, 1182, 1206, 1212, 1219, 1230, 1240, 1261, 1271, 1273, 1285, 1301, 1304, 1316, 1326, 1333, 1343, 1347, 1351, 1365, 1368, 1376, 1379, 1384, 1393, 1401, 1406, 1412, 1418, 1466, 1473, 1482, 1486, 1489, 1491, 1495, 1500, 1504, 1512, 1517, 1522, 2992, 3013, 3016, 3021, 3024, 3024, 3036, 3040, 3041, 3048, 3049, 3056, 3056, 3064, 3067, 3068, 3070, 3080, 3091, 3093, 3094, 3102, 3104, 3107, 3120, 3126
Zero-point energy: 246.6 kcal/mol
Entropy at 298.15 K (vibrations below 60 cm^-1 counted as 60): 514.0 J/(mol K)
Rotational constants (GHz): 0.633, 0.347, 0.302

43
C1CC[C@H]2CCCSCC[C@@]23CCC[C@H]3OC1 C15H26OS
C -3.0469 0.7995 0.2146
C -2.1423 1.2299 -0.9374
C -0.6913 1.5811 -0.5711
C 0.3658 0.4542 -0.5899
C 1.6515 0.9731 -1.2600
C 1.6640 0.7074 -2.7603
C 1.4571 -0.7658 -3.1219
S 2.4501 -1.9673 -2.1957
C 1.5041 -2.3035 -0.6747
C 1.7445 -1.3635 0.5144
C 0.6937 -0.2534 0.7420
C 1.2149 0.7080 1.8385
C 0.4672 0.3206 3.1173
C -0.9222 -0.0385 2.5999
C -0.5778 -0.9015 1.3862
O -1.5777 -1.1711 0.4181
C -2.8844 -0.6663 0.6073
H -2.8733 1.4611 1.0646
H -4.0924 0.9428 -0.0693
H -2.5866 2.1235 -1.3804
H -2.1458 0.4646 -1.7186
H -0.6798 2.1160 0.3833
H -0.3628 2.3159 -1.3098
H -0.0535 -0.3216 -1.2277
H 1.7645 2.0436 -1.0736
H 2.5362 0.4989 -0.8420
H 2.6166 1.0430 -3.1741
H 0.8797 1.2871 -3.2584
H 1.7400 -0.9311 -4.1615
H 0.4126 -1.0635 -3.0349
H 0.4453 -2.3896 -0.9231
H 1.8473 -3.3046 -0.4141
H 1.7746 -1.9662 1.4268
H 2.7416 -0.9350 0.4166
H 2.2974 0.6525 1.9497
H 0.9725 1.7407 1.5824
H 0.9295 -0.5543 3.5799
H 0.4514 1.1165 3.8599
H -1.4382 0.8739 2.3054
H -1.5377 -0.5621 3.3303
H -0.2809 -1.8790 1.7812
H -3.5008 -1.2782 -0.0514
H -3.2280 -0.8377 1.6310

## C1CC[C@H]2CCN[C@H]2CC1, C9H17N

Vibrational wavenumbers, cm⁻¹: 30, 154, 226, 242, 268, 320, 348, 391, 416, 500, 507, 579, 604, 712, 821, 827, 858, 862, 901, 905, 952, 972, 987, 1006, 1028, 1060, 1063, 1090, 1106, 1127, 1136, 1185, 1198, 1220, 1233, 1237, 1241, 1289, 1298, 1311, 1317, 1346, 1355, 1367, 1384, 1391, 1395, 1399, 1404, 1413, 1450, 1485, 1489, 1490, 1492, 1501, 1507, 1524, 2933, 2953, 3010, 3012, 3015, 3017, 3027, 3028, 3050, 3059, 3062, 3064, 3068, 3075, 3092, 3110, 3538
Zero-point energy: 158.7 kcal/mol
Entropy at 298.15 K (vibrations below 60 cm^-1 counted as 60): 384.7 J/(mol K)
Rotational constants (GHz): 2.417, 1.043, 0.789

27
C1CC[C@H]2CCN[C@H]2CC1 C9H17N
C -0.0758 -2.2864 -1.1305
C 1.2752 -1.6442 -0.8380
C 1.2792 -0.1164 -0.8829
C 0.8014 0.5667 0.3923
C 1.0210 2.0887 0.3464
C -0.1109 2.6379 1.1953
N -1.2123 1.7841 0.7707
C -0.7014 0.4076 0.7682
C -1.5683 -0.4595 -0.1307
C -1.1888 -1.9393 -0.1484
H -0.3935 -1.9885 -2.1346
H 0.0493 -3.3712 -1.1552
H 1.9942 -2.0205 -1.5686
H 1.6330 -1.9745 0.1427
H 2.3016 0.2271 -1.0612
H 0.6905 0.2332 -1.7361
H 1.3923 0.1571 1.2156
H 0.9021 2.4446 -0.6784
H 2.0098 2.3779 0.6990
H 0.1314 2.5296 2.2626
H -0.3338 3.6851 0.9977
H -2.0263 1.8747 1.3632
H -0.7432 -0.0264 1.7788
H -1.5589 -0.0503 -1.1434
H -2.5955 -0.3549 0.2278
H -0.9022 -2.2553 0.8602
H -2.0700 -2.5267 -0.4126

## C1CC[C@H]2CCN[C@H]2OC1, C8H15NO

Vibrational wavenumbers, cm⁻¹: 70, 117, 140, 261, 278, 300, 350, 404, 419, 509, 567, 582, 635, 748, 813, 838, 875, 883, 899, 949, 956, 973, 986, 1031, 1056, 1066, 1103, 1135, 1140, 1165, 1178, 1215, 1239, 1242, 1247, 1293, 1302, 1310, 1323, 1352, 1366, 1380, 1390, 1399, 1407, 1411, 1428, 1460, 1481, 1494, 1496, 1503, 1507, 1538, 2985, 3007, 3022, 3024, 3029, 3030, 3033, 3054, 3068, 3073, 3074, 3076, 3091, 3113, 3595
Zero-point energy: 143.6 kcal/mol
Entropy at 298.15 K (vibrations below 60 cm^-1 counted as 60): 386.2 J/(mol K)
Rotational constants (GHz): 2.435, 1.128, 0.875

25
C1CC[C@H]2CCN[C@H]2OC1 C8H15NO
C -0.9670 -1.6342 -1.5112
C -1.5035 -1.5407 -0.0837
C -0.4111 -1.2199 0.9393
C -0.0427 0.2555 1.0695
C 1.3974 0.4919 1.5306
C 1.6836 1.9370 1.1213
N 0.6826 2.2343 0.0849
C -0.0909 1.0700 -0.2232
O 0.4704 0.3591 -1.3303
C -0.5037 -0.3168 -2.1073
H -0.1337 -2.3407 -1.5239
H -1.7387 -2.0389 -2.1717
H -1.9520 -2.5018 0.1729
H -2.3090 -0.8022 -0.0280
H -0.7146 -1.5816 1.9233
H 0.4832 -1.7863 0.6677
H -0.7316 0.7440 1.7652
H 1.5391 0.3158 2.5955
H 2.0496 -0.1884 0.9816
H 2.7020 2.0588 0.7512
H 1.5519 2.6195 1.9626
H 1.0619 2.6605 -0.7455
H -1.1112 1.3509 -0.5044
H -0.0455 -0.4905 -3.0802
H -1.3665 0.3445 -2.2561

## C1CC[C@H]2CCNC[C@]23CCCC[C@@H]3C1, C14H25N

Vibrational wavenumbers, cm⁻¹: 84, 128, 140, 177, 193, 226, 233, 272, 298, 327, 345, 356, 386, 392, 441, 445, 469, 492, 529, 586, 607, 633, 724, 765, 785, 806, 820, 848, 858, 870, 894, 905, 927, 939, 951, 965, 980, 1006, 1015, 1038, 1051, 1070, 1073, 1096, 1111, 1130, 1137, 1156, 1174, 1179, 1185, 1201, 1205, 1217, 1241, 1250, 1266, 1282, 1293, 1302, 1313, 1321, 1330, 1343, 1351, 1354, 1358, 1370, 1379, 1384, 1387, 1390, 1397, 1402, 1408, 1410, 1426, 1479, 1482, 1485, 1491, 1494, 1498, 1504, 1508, 1510, 1514, 1516, 1523, 2919, 2926, 2968, 3018, 3022, 3027, 3028, 3029, 3032, 3038, 3038, 3042, 3047, 3057, 3068, 3068, 3072, 3078, 3079, 3082, 3086, 3091, 3094, 3106, 3537
Zero-point energy: 236.4 kcal/mol
Entropy at 298.15 K (vibrations below 60 cm^-1 counted as 60): 456.6 J/(mol K)
Rotational constants (GHz): 0.771, 0.637, 0.471

40
C1CC[C@H]2CCNC[C@]23CCCC[C@@H]3C1 C14H25N
C 1.6980 1.8270 0.9846
C 2.6681 0.6354 0.9969
C 2.2470 -0.5876 0.1824
C 0.8515 -1.1651 0.4502
C 0.5857 -1.2721 1.9550
C -0.7411 -1.9482 2.2489
N -1.7952 -1.2241 1.5538
C -1.5843 -1.2868 0.1162
C -0.3258 -0.5011 -0.3122
C -0.1456 -0.7113 -1.8388
C -0.6683 0.4311 -2.7149
C -1.9624 1.0005 -2.1563
C -1.7644 1.5466 -0.7314
C -0.5297 0.9922 0.0157
C 0.7186 1.8713 -0.1883
H 2.2854 2.7468 0.9923
H 1.1128 1.8419 1.9071
H 2.8561 0.3386 2.0302
H 3.6337 0.9582 0.6020
H 2.3533 -0.3597 -0.8788
H 2.9755 -1.3772 0.3854
H 0.8712 -2.1936 0.0636
H 1.3980 -1.8348 2.4225
H 0.5772 -0.2802 2.4088
H -0.9473 -1.9386 3.3190
H -0.6875 -3.0002 1.9241
H -2.6983 -1.6146 1.7844
H -1.4482 -2.3269 -0.2246
H -2.4694 -0.8971 -0.3833
H 0.9023 -0.8920 -2.0782
H -0.6725 -1.6302 -2.1134
H 0.0729 1.2291 -2.7807
H -0.8191 0.0670 -3.7322
H -2.3437 1.7873 -2.8077
H -2.7182 0.2116 -2.1600
H -1.6752 2.6335 -0.7679
H -2.6558 1.3395 -0.1372
H -0.7722 1.0539 1.0788
H 0.3773 2.9029 -0.2988
H 1.2394 1.6272 -1.1168

## C1CC[C@H]2CCNC[C@@]23CCCC[C@H]3C1, C14H25N

Vibrational wavenumbers, cm⁻¹: 101, 108, 127, 160, 202, 231, 268, 288, 302, 316, 339, 365, 388, 415, 444, 446, 481, 500, 524, 542, 579, 634, 691, 752, 802, 809, 825, 843, 874, 882, 901, 911, 939, 949, 961, 978, 985, 994, 1027, 1039, 1049, 1064, 1086, 1099, 1101, 1118, 1135, 1148, 1152, 1169, 1180, 1192, 1205, 1219, 1241, 1249, 1260, 1274, 1291, 1302, 1314, 1317, 1328, 1336, 1350, 1363, 1366, 1372, 1374, 1382, 1388, 1391, 1396, 1397, 1409, 1412, 1428, 1478, 1482, 1488, 1491, 1492, 1493, 1501, 1506, 1508, 1514, 1516, 1520, 2912, 2924, 2972, 2985, 3020, 3022, 3026, 3028, 3031, 3032, 3034, 3038, 3044, 3056, 3063, 3069, 3072, 3074, 3075, 3079, 3080, 3093, 3106, 3115, 3538
Zero-point energy: 236.2 kcal/mol
Entropy at 298.15 K (vibrations below 60 cm^-1 counted as 60): 456.8 J/(mol K)
Rotational constants (GHz): 0.717, 0.669, 0.427

40
C1CC[C@H]2CCNC[C@@]23CCCC[C@H]3C1 C14H25N
C -1.2803 -1.8311 -1.8357
C 0.1627 -2.3105 -1.9924
C 1.1892 -1.5015 -1.2018
C 0.7919 -1.1481 0.2387
C 2.0458 -1.2019 1.1222
C 1.7548 -0.8855 2.5758
N 1.1019 0.4116 2.6467
C -0.1668 0.3769 1.9367
C 0.0333 0.2016 0.4179
C 0.8416 1.3863 -0.1395
C 0.1206 2.7269 -0.0224
C -1.2455 2.6697 -0.6937
C -2.0756 1.5345 -0.1057
C -1.3769 0.1699 -0.2255
C -1.4348 -0.3172 -1.6826
H -1.7352 -2.3085 -0.9644
H -1.8562 -2.1726 -2.6974
H 0.2206 -3.3603 -1.6956
H 0.4430 -2.2763 -3.0476
H 2.1176 -2.0770 -1.1706
H 1.4367 -0.5916 -1.7478
H 0.1126 -1.9298 0.6071
H 2.4793 -2.2017 1.0463
H 2.7918 -0.4997 0.7429
H 1.1199 -1.6838 2.9945
H 2.6777 -0.8549 3.1548
H 0.9452 0.6733 3.6098
H -0.6971 1.3011 2.1524
H -0.8040 -0.4554 2.2826
H 1.8003 1.4409 0.3741
H 1.0516 1.2191 -1.1978
H 0.0030 3.0018 1.0286
H 0.7367 3.5046 -0.4768
H -1.1140 2.5129 -1.7681
H -1.7726 3.6180 -0.5765
H -3.0449 1.4733 -0.6051
H -2.2880 1.7600 0.9413
H -1.9717 -0.5493 0.3518
H -2.4133 -0.0285 -2.0736
H -0.7008 0.2024 -2.3037

## C1CC[C@H]2CCNCC[C@H]2CC1, C11H21N

Vibrational wavenumbers, cm⁻¹: 99, 134, 155, 181, 238, 255, 282, 319, 335, 374, 393, 418, 431, 499, 538, 591, 610, 736, 769, 789, 822, 846, 851, 862, 898, 912, 942, 962, 979, 995, 1038, 1050, 1058, 1081, 1096, 1108, 1131, 1143, 1170, 1199, 1208, 1216, 1245, 1255, 1259, 1286, 1295, 1306, 1321, 1327, 1353, 1360, 1372, 1378, 1382, 1389, 1392, 1395, 1403, 1415, 1428, 1435, 1481, 1485, 1488, 1492, 1493, 1499, 1502, 1506, 1511, 1518, 2930, 2958, 2986, 3004, 3012, 3018, 3018, 3020, 3025, 3026, 3030, 3050, 3060, 3063, 3065, 3066, 3070, 3075, 3086, 3105, 3552
Zero-point energy: 195.7 kcal/mol
Entropy at 298.15 K (vibrations below 60 cm^-1 counted as 60): 418.3 J/(mol K)
Rotational constants (GHz): 1.536, 0.715, 0.638

33
C1CC[C@H]2CCNCC[C@H]2CC1 C11H21N
C 2.6807 -0.7072 -0.4441
C 2.5145 -0.0469 0.9237
C 1.2393 -0.4075 1.6780
C -0.0910 -0.0949 0.9839
C -0.2463 1.4025 0.7029
C -1.6809 1.8612 0.4928
N -2.3588 1.1408 -0.5796
C -2.7959 -0.1944 -0.1767
C -1.7981 -1.3039 -0.5072
C -0.3103 -0.9923 -0.2497
C 0.3309 -0.5047 -1.5574
C 1.8073 -0.0813 -1.5302
H 2.4910 -1.7821 -0.3682
H 3.7247 -0.6024 -0.7463
H 2.5726 1.0378 0.7926
H 3.3613 -0.3206 1.5572
H 1.2522 0.1109 2.6411
H 1.2601 -1.4781 1.9032
H -0.8637 -0.3676 1.7136
H 0.3442 1.6864 -0.1672
H 0.1579 1.9605 1.5532
H -1.6787 2.9217 0.2376
H -2.2274 1.7538 1.4434
H -3.1644 1.6770 -0.8657
H -3.7333 -0.4201 -0.6866
H -3.0157 -0.2094 0.8999
H -2.0925 -2.1813 0.0747
H -1.9109 -1.5771 -1.5585
H 0.1610 -1.9495 -0.0065
H 0.2232 -1.3327 -2.2633
H -0.2748 0.3100 -1.9563
H 2.2361 -0.3124 -2.5071
H 1.8855 1.0037 -1.4268